## Computed proton affinities (isolated molecules, 298.15 K, from a machine-learned potential, ±0.02 eV)

### NCc1c[nH]c2cc(C=O)ccc12

ion formed	atom	proton affinity (eV)
[NH3+]Cc1c[nH]c2cc(C=O)ccc12	N	9.588
NCc1c[nH]c2cc(C=[OH+])ccc12	O	9.341

### NCc1c[nH]c2cc(F)ccc12

ion formed	atom	proton affinity (eV)
[NH3+]Cc1c[nH]c2cc(F)ccc12	N	9.690

### NCc1c[nH]c2cc(S)ccc12

ion formed	atom	proton affinity (eV)
[NH3+]Cc1c[nH]c2cc(S)ccc12	N	9.748
NCc1c[nH]c2cc([SH2+])ccc12	S	8.650